Vibrations, computed (gas phase, harmonic):

CCO[C@@]12CCS[C@@H](C(C)C)N[C@H]1C[C@@H](N)CC2, C14H28N2OS

Vibrational wavenumbers, cm⁻¹: 18, 42, 50, 70, 96, 116, 138, 158, 178, 210, 227, 227, 236, 250, 252, 255, 265, 289, 299, 319, 346, 362, 378, 391, 432, 452, 465, 478, 499, 530, 566, 580, 620, 660, 685, 723, 755, 795, 826, 844, 862, 876, 900, 905, 935, 949, 957, 975, 987, 997, 1001, 1024, 1072, 1081, 1087, 1102, 1112, 1120, 1135, 1149, 1155, 1160, 1181, 1184, 1188, 1191, 1215, 1220, 1236, 1239, 1277, 1299, 1303, 1311, 1313, 1325, 1337, 1354, 1365, 1368, 1372, 1384, 1388, 1395, 1401, 1403, 1406, 1419, 1427, 1431, 1449, 1478, 1481, 1490, 1491, 1492, 1496, 1499, 1503, 1508, 1508, 1523, 1534, 1657, 2934, 2985, 2991, 3000, 3009, 3021, 3024, 3025, 3032, 3032, 3035, 3040, 3046, 3061, 3070, 3073, 3079, 3081, 3107, 3108, 3114, 3121, 3126, 3130, 3132, 3482, 3546, 3569
Zero-point energy: 261.1 kcal/mol
Entropy at 298.15 K (vibrations below 60 cm^-1 counted as 60): 593.2 J/(mol K)
Rotational constants (GHz): 0.540, 0.258, 0.226

CCO[C@@]12CCS[C@@H](C(C)C)N[C@H]1C[C@H](N)CC2, C14H28N2OS

Vibrational wavenumbers, cm⁻¹: 25, 35, 48, 70, 94, 122, 130, 162, 169, 216, 220, 230, 237, 252, 255, 264, 268, 293, 315, 336, 349, 370, 383, 404, 428, 456, 462, 483, 519, 560, 579, 587, 646, 690, 699, 716, 756, 798, 826, 842, 848, 870, 888, 915, 930, 943, 957, 970, 976, 982, 998, 1027, 1049, 1073, 1088, 1096, 1104, 1116, 1129, 1140, 1155, 1163, 1177, 1185, 1187, 1193, 1203, 1216, 1220, 1250, 1267, 1285, 1299, 1306, 1312, 1334, 1343, 1354, 1369, 1374, 1376, 1384, 1391, 1400, 1402, 1406, 1412, 1418, 1422, 1429, 1465, 1475, 1478, 1487, 1489, 1492, 1495, 1499, 1506, 1508, 1519, 1522, 1535, 1655, 2974, 3006, 3025, 3027, 3028, 3030, 3031, 3040, 3043, 3045, 3046, 3050, 3053, 3066, 3073, 3080, 3092, 3095, 3101, 3102, 3106, 3108, 3115, 3126, 3130, 3491, 3565, 3576
Zero-point energy: 261.6 kcal/mol
Entropy at 298.15 K (vibrations below 60 cm^-1 counted as 60): 590.7 J/(mol K)
Rotational constants (GHz): 0.532, 0.273, 0.234